Conformers of C[C@]1(F)C[C@@H]2[C@H](NCO[C@H]2COc2cc(Cl)nnn2)N1, computed (gas phase, atoms numbered as in the SMILES, hydrogens last, ±0.4 kJ/mol):

{"conformer": "1", "shape": "O9-C10-C11-O12 -68°; C10-C11-O12-C13 -80°; C11-O12-C13-C14 179°; C4 on C5 equatorial; N20 on C6 equatorial; C11 on C10 equatorial", "energy_above_the_lowest_kj_per_mol": 0.0}
{"conformer": "2", "shape": "O9-C10-C11-O12 -71°; C10-C11-O12-C13 -80°; C11-O12-C13-C14 178°; C4 on C5 equatorial; N20 on C6 equatorial; C11 on C10 equatorial", "energy_above_the_lowest_kj_per_mol": 0.1}
{"conformer": "3", "shape": "O9-C10-C11-O12 175°; C10-C11-O12-C13 80°; C11-O12-C13-C14 -180°; C4 on C5 equatorial; N20 on C6 equatorial; C11 on C10 equatorial", "energy_above_the_lowest_kj_per_mol": 0.9}
{"conformer": "4", "shape": "O9-C10-C11-O12 -69°; C10-C11-O12-C13 180°; C11-O12-C13-C14 -179°; C4 on C5 equatorial; N20 on C6 equatorial; C11 on C10 equatorial", "energy_above_the_lowest_kj_per_mol": 1.2}